## Interaction energies of CCO and CF, H···F (calculated, gas phase, molecules kept rigid in the shapes that they have in contact, zero with the same shapes far apart, from a machine-learned potential, ±0.1 kcal/mol)

distance (Å)	interaction energy (kcal/mol)
1.62	-1.0
1.82	-3.7
2.02	-4.2
2.22	-3.9
2.42	-3.4
2.72	-2.6
3.02	-1.9
3.52	-1.2
4.02	-0.7
5.02	-0.3
6.02	-0.2
8.02	-0.1